## Bond strengths (calculated, gas phase, 298.15 K, some bonds left out, machine-learned potential, ±2 kJ/mol)

### C#Cc1cnon1

bond,radicals formed,bond dissociation enthalpy (kJ/mol)
C-H,C#Cc1[c]non1 + [H],504.0
C-H,[C]#Cc1cnon1 + [H],563.3
C-C,[C]#C + [c]1cnon1,601.5

### COC(=O)C=CO

bond,radicals formed,bond dissociation enthalpy (kJ/mol)
C-O,[CH3] + [O]C(=O)C=CO,381.7
O-H,COC(=O)C=C[O] + [H],394.6
C-H,[CH2]OC(=O)C=CO + [H],415.7
C-O,C[O] + O=[C]C=CO,431.2
C-H,COC(=O)C=[C]O + [H],461.8
C-C,CO[C]=O + [CH]=CO,484.7
C-H,COC(=O)[C]=CO + [H],491.8
C-O,[CH]=CC(=O)OC + [OH],501.1

### CN(C)C1NCCCS1

bond,radicals formed,bond dissociation enthalpy (kJ/mol)
C-N,C[N]C + [CH]1NCCCS1,301.6
C-N,[CH3] + C[N]C1NCCCS1,336.7
C-H,CN(C)[C]1NCCCS1 + [H],368.6
C-H,CN(C)C1NCC[CH]S1 + [H],389.5
N-H,CN(C)C1[N]CCCS1 + [H],389.9
C-H,[CH2]N(C)C1NCCCS1 + [H],393.2
C-H,CN(C)C1NC[CH]CS1 + [H],416.8

### CC(O)CCC(C)(C)C

bond,radicals formed,bond dissociation enthalpy (kJ/mol)
C-C,[CH2]CC(C)O + C[C](C)C,355.7
C-C,C[CH]O + [CH2]CC(C)(C)C,357.6
C-C,C[C](C)CCC(C)O + [CH3],364.1
C-C,[CH3] + CC(C)(C)CC[CH]O,365.0
C-C,[CH2]C(C)O + [CH2]C(C)(C)C,374.0
C-H,C[C](O)CCC(C)(C)C + [H],395.1
C-O,C[CH]CCC(C)(C)C + [OH],400.0
C-H,CC(O)[CH]CC(C)(C)C + [H],413.8
C-H,CC(O)C[CH]C(C)(C)C + [H],416.0
C-H,[CH2]C(C)(C)CCC(C)O + [H],427.1
C-H,[CH2]C(O)CCC(C)(C)C + [H],427.1
O-H,CC([O])CCC(C)(C)C + [H],443.3

### O=[N+]([O-])OC1CCCC1

bond,radicals formed,bond dissociation enthalpy (kJ/mol)
N-O,O=[N+][O-] + [O]C1CCCC1,173.0
C-O,[O][N+](=O)[O-] + [CH]1CCCC1,344.9
C-H,O=[N+]([O-])OC1C[CH]CC1 + [H],404.3
C-H,O=[N+]([O-])OC1[CH]CCC1 + [H],404.3

### CNCC(N)=O

bond,radicals formed,bond dissociation enthalpy (kJ/mol)
C-N,C[NH] + [CH2]C(N)=O,339.9
C-N,[CH3] + [NH]CC(N)=O,340.4
C-C,[CH2]NC + N[C]=O,340.7
C-H,CN[CH]C(N)=O + [H],360.2
C-H,[CH2]NCC(N)=O + [H],392.3
N-H,C[N]CC(N)=O + [H],392.5
C-N,CNC[C]=O + [NH2],417.0
N-H,CNCC([NH])=O + [H],476.9

### NC(=O)C1CCCOC1

bond,radicals formed,bond dissociation enthalpy (kJ/mol)
C-C,N[C]=O + [CH]1CCCOC1,370.3
C-H,NC(=O)[C]1CCCOC1 + [H],399.1
C-H,NC(=O)C1CC[CH]OC1 + [H],405.5
C-H,NC(=O)C1[CH]OCCC1 + [H],406.2
C-H,NC(=O)C1[CH]CCOC1 + [H],414.3
C-N,[NH2] + O=[C]C1CCCOC1,418.6
C-H,NC(=O)C1C[CH]COC1 + [H],419.1
N-H,[NH]C(=O)C1CCCOC1 + [H],474.1

### C#CCPCC(=C)C

bond,radicals formed,bond dissociation enthalpy (kJ/mol)
C-P,C#CC[PH] + [CH2]C(=C)C,258.8
C-P,C#C[CH2] + C=C(C)C[PH],264.8
P-H,C#CC[P]CC(=C)C + [H],339.5
C-H,C#CCP[CH]C(=C)C + [H],364.3
C-H,C#C[CH]PCC(=C)C + [H],368.4
C-H,C#CCPCC([CH2])=C + [H],372.2
C-C,C#CCP[CH2] + C=[C]C,402.8
C-C,C#CCPC[C]=C + [CH3],417.4
C-H,[CH]=C(C)CPCC#C + [H],469.7
C-C,[C]#C + [CH2]PCC(=C)C,509.7
C-H,[C]#CCPCC(=C)C + [H],552.8